Acidities (calculated, gas phase, 298.15 K, ±0.02 eV)

CCOC(=O)C(O)N(C)C:

ion formed: atom | deprotonation enthalpy (eV)
CCOC(=O)C([O-])N(C)C: O | 15.815
CCOC(=O)[C-](O)N(C)C: C | 16.197

C#Cc1ccc(C2CC2)cn1:

[C-]#Cc1ccc(C2CC2)cn1: C | 16.047

O=C1NC(=O)C(C(F)F)C1CF:

O=C1[N-]C(=O)C(C(F)F)C1CF: N | 14.390
O=C1NC(=O)C(CF)[C-]1C(F)F: C | 14.805
O=C1NC(=O)C(C(F)F)[C-]1CF: C | 14.895